Enthalpies of isomers, computed (gas phase, 298.15 K)

C15H22N4 (±0.3 kcal/mol):

isomer: enthalpy above the lowest of these (kcal/mol)
- C(=C/[C@H]1CC[C@@H]2CCNC[C@@H]2NC1)/c1cncnc1: 0.0
- C(=C/[C@H]1CC[C@H]2CCNC[C@H]2NC1)/c1cncnc1: 4.5
- C(=C/[C@H]1CC[C@@H]2CCNC[C@H]2NC1)/c1cncnc1: 5.5
- C(=C/[C@H]1CC[C@H]2CCNC[C@@H]2NC1)/c1cncnc1: 1.3

C15H17N5O2S2 (±0.3 kcal/mol):

- Cc1nnc([C@H](C[C@H]2CCc3conc3S2)c2ccsn2)n1CO: 0.0
- Cc1nnc([C@H](C[C@@H]2CCc3conc3S2)c2ccsn2)n1CO: 4.2

C7H12N4O3S (±0.7 kcal/mol):

- NCCN[C@H](NO)OC(=O)c1cscn1: 16.4
- CC(C)[C@H](NO)Oc1nc(C(N)=O)ns1: 0.0
- CCOc1ccc(S(=O)(=O)NCN)nn1: 13.9
- C[C@H](O)c1nc(S(C)(=O)=O)cnc1NN: 7.7

C11H14O2 (±0.2 kcal/mol):

- C=C/C=C(\C(=O)C1CCC1)[C@H]1CO1: 1.8
- C=C/C=C(/C(=O)C1CCC1)[C@H]1CO1: 0.0